## Computed reaction thermochemistry (isolated molecules, 298.15 K, from a machine-learned potential, ±0.5 kcal/mol)

reaction: reaction enthalpy (kcal/mol) | Gibbs energy of reaction (kcal/mol)
ClC1COCSC1 + hydrogen peroxide, OO ⇌ O=S1COCC(Cl)C1 + water, O: -48.2 | -46.9
ClC1COCSC1 + chlorine, ClCl ⇌ ClC1CSCOC1Cl + hydrogen chloride, Cl: -30.3 | -29.5
ClC1COCSC1 ⇌ C1=COCSC1 + hydrogen chloride, Cl: 12.9 | 1.9
ClC1COCSC1 + water, O ⇌ OC1COCSC1 + hydrogen chloride, Cl: 3.9 | 4.6